Geometry, calculated (gas phase, Å, at the energy minimum)

28
C12H15N
H -2.3372 1.6263 -2.6150
C 0.7403 0.9190 -3.8348
C 1.0832 0.0868 1.8952
C 0.4433 -0.0680 -1.6444
H -2.3336 0.0356 1.8799
H 1.7948 -1.4868 -0.7989
H -0.4868 -2.7978 2.9789
C 0.9725 -0.8486 -0.4666
H -1.3949 1.3442 2.0547
C 0.1385 -0.8308 2.5559
H 1.0194 -2.6442 1.9149
H -1.5129 -0.9181 3.9087
C -0.8426 0.4716 -1.6009
H 2.1519 0.8460 0.2806
C -1.3361 1.2211 -2.6614
C -0.5437 1.4478 -3.7828
H 1.4732 0.8810 2.5255
C 1.4583 0.0792 0.6095
H 1.3615 1.0885 -4.7031
H -0.4983 0.5015 4.0996
H -0.9258 2.0301 -4.6091
H 0.1955 -1.5016 -0.0714
N -1.8932 0.6296 2.5715
C 0.2264 -2.1629 2.4700
C 1.2281 0.1650 -2.7713
H -1.4587 0.2992 -0.7270
C -0.9501 -0.1636 3.3605
H 2.2269 -0.2503 -2.8187

Structure: C=C(/C=C\Cc1ccccc1)CN

18
C4H11NOS
O 1.5352 1.1829 1.4873
C -0.7474 -0.5579 -0.9067
S -1.1124 1.2322 1.8379
H -1.4761 -1.2076 -2.8430
H 1.5031 1.4033 2.4228
H 0.4094 1.2561 -0.7473
H 0.2798 -1.1268 -2.7302
C 0.3970 0.2520 -0.3212
H -1.6939 -0.0982 -0.6211
H -0.6617 0.3539 -2.8707
H 0.4135 -0.8052 2.8314
C -0.6468 -0.6404 -2.4235
H 1.1762 -1.4297 1.5186
H 1.3551 -0.2085 -0.5835
H -0.7446 -1.5584 -0.4745
N 0.3746 -0.8929 1.8247
H -0.7538 2.4464 1.4060
C 0.3926 0.3988 1.1931

Structure: CCC[C@@](N)(O)S

19
C5H12OSi
C 1.2309 -0.6409 1.1273
H 2.5989 1.0803 1.4746
H 1.5572 0.5176 -0.7297
C 1.5610 0.7866 1.4669
H 0.0837 -2.3754 -1.2047
H 0.3990 -1.0943 1.6469
H -2.1336 -2.2870 -2.1051
C -1.1554 0.1183 -1.2376
C 0.9237 0.4525 0.1459
C -0.5049 0.8575 -0.0824
H 2.0435 -1.3124 0.8990
Si -1.2426 -1.7442 -1.0600
H -1.7930 -2.1106 0.2627
O -0.5967 2.2473 -0.3877
H -2.1715 0.4984 -1.3638
H 0.9432 1.2712 2.2103
H -0.0601 2.7190 0.2543
H -0.6172 0.3651 -2.1566
H -1.0661 0.6509 0.8395

Structure: O[C@@H](C[SiH3])C1CC1

24
C9H11NO3
C 0.9627 2.5082 -1.6411
O 0.7098 -0.4520 1.8275
C -0.1452 -0.8779 -1.3355
H 2.1540 0.4353 0.6369
H -0.2987 -2.4245 0.1711
C -2.0706 1.0440 0.2548
H 2.4471 -1.4957 -0.7922
H 0.3988 -0.7227 -2.2674
H -3.6320 1.6902 1.0236
H 2.1048 -2.2685 0.7626
H -1.2072 -0.8926 -1.5633
H 0.5173 -2.9637 -1.2968
H -1.0422 0.1721 2.6630
N -0.8654 0.5389 0.5959
C 0.5958 1.5093 -1.0756
C 1.6943 -1.6246 -0.0123
O -2.4891 1.1806 -0.8709
C 0.1899 0.2866 -0.3805
H 0.0964 1.4810 2.2187
H 1.2676 3.3906 -2.1463
C 1.3241 -0.2677 0.5544
C -0.3088 0.5021 1.9356
O -2.7878 1.3714 1.3601
C 0.3842 -2.1206 -0.6223

Structure: C#C[C@@]12CCC[C@@H]1OCN2C(=O)O

23
C8H12O3
H -1.6932 -2.0633 3.5245
C 1.1455 0.5616 -2.9352
H 0.4898 0.9141 -3.7157
C -2.3800 -0.8917 1.6653
H 1.8717 1.2170 0.3851
H 1.2325 -0.5132 -2.8663
C 1.2011 1.3409 -1.6568
H 2.5290 2.2900 -3.1699
C 0.0311 0.1780 0.2546
H 0.5747 2.2197 -1.6125
O -0.8021 -1.8272 3.2258
H -2.6131 0.1718 1.6837
H -2.5040 -1.2346 0.6398
H 1.9717 -0.2858 -0.4951
O -3.2092 -1.6313 2.5608
O -1.0377 0.5152 -0.2379
C -0.9519 -1.1047 2.1086
C 1.3515 0.6053 -0.3595
C 2.3632 1.3849 -2.6068
H 3.2622 0.8587 -2.3201
C 0.1319 -0.6285 1.4645
H 1.1084 -0.8546 1.8691
H -4.0730 -1.2223 2.5937

Structure: O=C(/C=C(/O)CO)CC1CC1